**Computed heats of reaction (isolated molecules, 298.15 K, ±1.5 kJ/mol)**

| reaction | ΔH (kJ/mol) | ΔG (kJ/mol) |
| --- | --- | --- |
| NC=NN + hydrogen ([H][H]) → NCNN | -35.2 | -0.5 |